Calculated forces (±9 kJ/mol/nm), one bond to hydrogen stretched or pressed. Atoms in the order of the SMILES, hydrogens last

| molecule | bond | relaxed length (nm) | length (nm) | force on H, away from its neighbour (kJ/mol/nm) | energy above the relaxed shape (kJ/mol) |
| --- | --- | --- | --- | --- | --- |
| CC(=O)OCCc1ccc(C)cc1 | C9–H22 | 0.1082 | 0.1298 | -3980 | 52.6 |